## Computed bond dissociation enthalpies (gas phase, 298.15 K, ±2 kJ/mol)

### COC(=O)c1nncn1COB(O)O

bond: radicals formed; bond dissociation enthalpy (kJ/mol)
- C-N: COC(=O)C1=NN=C[N]1 + [CH2]OB(O)O; 387
- C-O: methyl radical ([CH3]) + [O]C(=O)c1nncn1COB(O)O; 388
- C-O: [CH2]n1cnnc1C(=O)OC + [O]B(O)O; 391
- C-H: COC(=O)c1nncn1[CH]OB(O)O + hydrogen atom ([H]); 412
- C-H: [CH2]OC(=O)c1nncn1COB(O)O + hydrogen atom ([H]); 419
- C-O: methoxy radical (C[O]) + O=[C]c1nncn1COB(O)O; 433
- C-C: CO[C]=O + OB(O)OCn1[c]nnc1; 483
- C-H: COC(=O)c1nn[c]n1COB(O)O + hydrogen atom ([H]); 501
- O-H: COC(=O)c1nncn1COB([O])O + hydrogen atom ([H]); 502
- B-O: COC(=O)c1nncn1C[O] + O[B]O; 569
- B-O: COC(=O)c1nncn1CO[B]O + hydroxyl radical ([OH]); 628

### CN1CC(C(F)(F)F)CC1=O

- C-H: CN1[CH]C(C(F)(F)F)CC1=O + hydrogen atom ([H]); 385
- C-H: [CH2]N1CC(C(F)(F)F)CC1=O + hydrogen atom ([H]); 392
- C-N: methyl radical ([CH3]) + O=C1CC(C(F)(F)F)C[N]1; 395
- C-H: CN1CC(C(F)(F)F)[CH]C1=O + hydrogen atom ([H]); 404
- C-C: CN1C[CH]CC1=O + F[C](F)F; 410
- C-H: CN1C[C](C(F)(F)F)CC1=O + hydrogen atom ([H]); 415
- C-F: CN1CC([C](F)F)CC1=O + fluorine atom ([F]); 534